**Electron affinities of radicals, calculated (isolated molecules, 298.15 K, ±2 kJ/mol)**

| radical | anion | electron affinity (kJ/mol) |
| --- | --- | --- |
| CC(C)(C)CS(=O)(=O)N[CH]C#N | CC(C)(C)CS(=O)(=O)N[CH-]C#N | 209.9 |
| [O]N=CN1CC(S(=O)(=O)c2ccc3ccccc3c2)CS1 | O=S(=O)(c1ccc2ccccc2c1)C1CSN(C=N[O-])C1 | 213.8 |
| CC(C)(C)[CH]S(=O)(=O)NCC#N | CC(C)(C)[CH-]S(=O)(=O)NCC#N | 235.2 |
| O=S(=O)([C]1CSN(C=NO)C1)c1ccc2ccccc2c1 | O=S(=O)(c1ccc2ccccc2c1)[C-]1CSN(C=NO)C1 | 248.8 |
| COC(=O)[CH]C(=S)OCc1ccc(C#N)cc1 | COC(=O)[CH-]C(=S)OCc1ccc(C#N)cc1 | 317.5 |
| CC(C)(C)CS(=O)(=O)[N]CC#N | CC(C)(C)CS(=O)(=O)[N-]CC#N | 350.5 |